## Conformers (computed, gas phase, atoms numbered as in the SMILES, hydrogens last, ±0.004 eV)

### C=C/C=C\C=C/NC(C)=O

conformer	shape	relative energy (eV)
1	C1-C2-C3-C4 -180°; C3-C4-C5-C6 180°; C5-C6-N7-C8 180°; C6-N7-C8-C9 -178°	0.000
2	C1-C2-C3-C4 -173°; C3-C4-C5-C6 51°; C5-C6-N7-C8 180°; C6-N7-C8-C9 -177°	0.019
3	C1-C2-C3-C4 -180°; C3-C4-C5-C6 -180°; C5-C6-N7-C8 -180°; C6-N7-C8-C9 0°	0.054
4	C1-C2-C3-C4 174°; C3-C4-C5-C6 -52°; C5-C6-N7-C8 -178°; C6-N7-C8-C9 -2°	0.113
5	C1-C2-C3-C4 -37°; C3-C4-C5-C6 170°; C5-C6-N7-C8 179°; C6-N7-C8-C9 177°	0.129

### C=C/C=C/C=C/O

conformer	shape	relative energy (eV)
1	C1-C2-C3-C4 -180°; C3-C4-C5-C6 180°; C5-C6-O7-H15 0°	0.000
2	C1-C2-C3-C4 180°; C3-C4-C5-C6 180°; C5-C6-O7-H15 179°	0.044
3	C1-C2-C3-C4 179°; C3-C4-C5-C6 33°; C5-C6-O7-H15 3°	0.135
4	C1-C2-C3-C4 -180°; C3-C4-C5-C6 34°; C5-C6-O7-H15 -171°	0.178
5	C1-C2-C3-C4 29°; C3-C4-C5-C6 -179°; C5-C6-O7-H15 -179°	0.179

### C=C/C=C\C=C/O

conformer	shape	relative energy (eV)
1	C1-C2-C3-C4 180°; C3-C4-C5-C6 180°; C5-C6-O7-H15 -1°	0.000
2	C1-C2-C3-C4 -174°; C3-C4-C5-C6 50°; C5-C6-O7-H15 0°	0.012
3	C1-C2-C3-C4 179°; C3-C4-C5-C6 -180°; C5-C6-O7-H15 180°	0.018
4	C1-C2-C3-C4 36°; C3-C4-C5-C6 -171°; C5-C6-O7-H15 3°	0.130
5	C1-C2-C3-C4 40°; C3-C4-C5-C6 -175°; C5-C6-O7-H15 -177°	0.154

### C=C/C=C/C=C/OC(C)=O

conformer	shape	relative energy (eV)
1	C1-C2-C3-C4 -180°; C3-C4-C5-C6 -180°; C5-C6-O7-C8 180°; C6-O7-C8-C9 -180°	0.000
2	C1-C2-C3-C4 29°; C3-C4-C5-C6 -179°; C5-C6-O7-C8 -178°; C6-O7-C8-C9 -180°	0.135
3	C1-C2-C3-C4 -180°; C3-C4-C5-C6 -31°; C5-C6-O7-C8 179°; C6-O7-C8-C9 -179°	0.136
4	C1-C2-C3-C4 -180°; C3-C4-C5-C6 180°; C5-C6-O7-C8 1°; C6-O7-C8-C9 180°	0.144
5	C1-C2-C3-C4 32°; C3-C4-C5-C6 33°; C5-C6-O7-C8 -179°; C6-O7-C8-C9 179°	0.263

### C=C/C=C\C=C/OC(C)=O

conformer	shape	relative energy (eV)
1	C1-C2-C3-C4 -180°; C3-C4-C5-C6 -180°; C5-C6-O7-C8 180°; C6-O7-C8-C9 180°	0.000
2	C1-C2-C3-C4 41°; C3-C4-C5-C6 -175°; C5-C6-O7-C8 -179°; C6-O7-C8-C9 180°	0.132
3	C1-C2-C3-C4 177°; C3-C4-C5-C6 -50°; C5-C6-O7-C8 176°; C6-O7-C8-C9 179°	0.136
4	C1-C2-C3-C4 -175°; C3-C4-C5-C6 49°; C5-C6-O7-C8 -168°; C6-O7-C8-C9 -178°	0.137

### C=C/C=C\C=C\OC(C)=O

conformer	shape	relative energy (eV)
1	C1-C2-C3-C4 -180°; C3-C4-C5-C6 180°; C5-C6-O7-C8 180°; C6-O7-C8-C9 180°	0.000
2	C1-C2-C3-C4 41°; C3-C4-C5-C6 -176°; C5-C6-O7-C8 -178°; C6-O7-C8-C9 -180°	0.134
3	C1-C2-C3-C4 -179°; C3-C4-C5-C6 180°; C5-C6-O7-C8 1°; C6-O7-C8-C9 180°	0.136
4	C1-C2-C3-C4 -174°; C3-C4-C5-C6 40°; C5-C6-O7-C8 178°; C6-O7-C8-C9 180°	0.139